Reaction enthalpies from bond strengths (computed, isolated molecules, 298.15 K, bond dissociation enthalpies in kcal/mol, machine-learned potential, ±0.4 kcal/mol):

NCC=CO + O → OC=CO + CN; broken C-C in NCC=CO 99.0, O-H in O 118.6; formed C-O in OC=CO 108.5, C-H in CN 92.7; ΔH 217.6 - 201.2 = 16.4 kcal/mol

NCC1CC1N + ClCl → NCC1CC1Cl + NCl; broken C-N in NCC1CC1N 95.6, Cl-Cl in ClCl 57.8; formed C-Cl in NCC1CC1Cl 92.2, N-Cl in NCl 61.3; ΔH 153.4 - 153.5 = -0.1 kcal/mol